## Computed bond lengths and angles of CS[C@@]1(C)C[C@@H](CC(=O)N[C@H]2CCCc3cnccc32)[C@H](O)CN1 (gas phase, atoms numbered as in the SMILES, hydrogens last)

| bond | length (Å) |
| --- | --- |
| C1-S2 | 1.803 |
| S2-C3 | 1.823 |
| C3-C4 | 1.524 |
| C3-C5 | 1.534 |
| C5-C6 | 1.531 |
| C6-C7 | 1.537 |
| C7-C8 | 1.510 |
| C8=O9 | 1.228 |
| C8-N10 | 1.351 |
| N10-C11 | 1.461 |
| C11-C12 | 1.527 |
| C12-C13 | 1.521 |
| C13-C14 | 1.523 |
| C14-C15 | 1.507 |
| C15:C16 | 1.399 |
| C16:N17 | 1.330 |
| N17:C18 | 1.339 |
| C18:C19 | 1.384 |
| C19:C20 | 1.395 |
| C6-C21 | 1.531 |
| C21-O22 | 1.413 |
| C21-C23 | 1.523 |
| C23-N24 | 1.459 |
| N24-C3 | 1.464 |
| C20-C11 | 1.511 |
| C20:C15 | 1.393 |

| angle | value (degrees) |
| --- | --- |
| C1-S2-C3 | 101.3 |
| S2-C3-C4 | 110.8 |
| S2-C3-C5 | 104.8 |
| S2-C3-N24 | 108.0 |
| C4-C3-C5 | 111.4 |
| C4-C3-N24 | 109.9 |
| C5-C3-N24 | 111.8 |
| C3-C5-C6 | 112.6 |
| C5-C6-C7 | 108.4 |
| C5-C6-C21 | 109.7 |
| C7-C6-C21 | 113.4 |
| C6-C7-C8 | 113.2 |
| C7-C8-O9 | 122.7 |
| C7-C8-N10 | 115.5 |